## Computed geometry and vibrations (gas phase, Å, at the energy minimum)

### CO[C@@]1(N)C[C@@H](N)[C@@H]([Si](C)(C)C)CCS1, C10H24N2OSSi

Harmonic vibrations (cm^-1): 28, 53, 76, 80, 121, 122, 148, 158, 162, 171, 181, 193, 202, 210, 216, 228, 238, 256, 274, 289, 299, 316, 340, 372, 395, 432, 462, 504, 575, 613, 632, 645, 678, 693, 696, 705, 740, 755, 765, 820, 825, 846, 860, 863, 876, 893, 906, 947, 981, 995, 1021, 1060, 1101, 1121, 1153, 1162, 1176, 1180, 1185, 1218, 1234, 1246, 1266, 1279, 1281, 1289, 1291, 1313, 1342, 1352, 1376, 1391, 1420, 1457, 1462, 1465, 1467, 1467, 1469, 1475, 1482, 1489, 1493, 1506, 1527, 1628, 1656, 3011, 3019, 3022, 3024, 3025, 3026, 3030, 3041, 3058, 3067, 3091, 3101, 3101, 3104, 3105, 3117, 3118, 3123, 3128, 3151, 3474, 3492, 3557, 3600
Zero-point energy: 891 kJ/mol
Entropy at 298.15 K (vibrations below 60 cm^-1 counted as 60): 595.2 J/(mol K)
Rotational constants (GHz): 0.900, 0.281, 0.264

39
C10H24N2OSSi
C -1.410 -0.991 4.587
O -1.746 -1.076 3.209
C -0.711 -0.802 2.296
N 0.393 -1.707 2.549
C -1.397 -0.976 0.942
C -0.546 -0.892 -0.331
N -1.385 -1.033 -1.529
C 0.321 0.363 -0.457
Si 1.236 0.462 -2.114
C 1.847 -1.233 -2.609
C 2.720 1.574 -1.834
C 0.196 1.213 -3.474
C -0.402 1.676 -0.138
C -0.889 1.848 1.319
S 0.009 0.882 2.550
H -1.111 0.024 4.848
H -2.316 -1.255 5.125
H -0.608 -1.680 4.842
H 0.106 -2.658 2.346
H 1.190 -1.472 1.973
H -2.229 -0.275 0.872
H -1.851 -1.971 0.983
H 0.133 -1.750 -0.341
H -1.938 -1.880 -1.467
H -2.051 -0.270 -1.567
H 1.126 0.273 0.282
H 1.009 -1.899 -2.816
H 2.462 -1.169 -3.509
H 2.460 -1.681 -1.825
H 2.424 2.580 -1.531
H 3.372 1.172 -1.056
H 3.311 1.668 -2.746
H -0.645 0.568 -3.723
H -0.191 2.191 -3.184
H 0.798 1.354 -4.373
H 0.278 2.500 -0.363
H -1.260 1.812 -0.804
H -0.754 2.880 1.640
H -1.950 1.632 1.426

### CO[C@@]1(N)C[C@@H](N)[C@H]([Si](C)(C)C)CCS1, C10H24N2OSSi

Harmonic vibrations (cm^-1): 38, 52, 61, 106, 115, 122, 139, 148, 177, 180, 189, 198, 205, 220, 228, 242, 256, 274, 300, 308, 314, 340, 363, 374, 401, 428, 433, 483, 498, 604, 626, 663, 679, 690, 692, 700, 718, 763, 783, 802, 847, 856, 860, 864, 887, 900, 922, 931, 990, 1012, 1027, 1071, 1086, 1108, 1129, 1147, 1156, 1181, 1186, 1210, 1239, 1258, 1278, 1279, 1281, 1289, 1295, 1326, 1340, 1356, 1387, 1397, 1413, 1456, 1463, 1464, 1465, 1466, 1468, 1475, 1481, 1485, 1496, 1502, 1522, 1652, 1656, 2961, 3014, 3019, 3022, 3025, 3026, 3030, 3052, 3059, 3067, 3086, 3092, 3096, 3099, 3101, 3108, 3110, 3127, 3139, 3145, 3469, 3494, 3558, 3589
Zero-point energy: 891 kJ/mol
Entropy at 298.15 K (vibrations below 60 cm^-1 counted as 60): 591.2 J/(mol K)
Rotational constants (GHz): 0.961, 0.270, 0.244

39
C10H24N2OSSi
C -0.386 -3.327 -3.611
O -0.862 -2.706 -2.433
C -0.433 -1.368 -2.217
N -0.722 -0.466 -3.306
C -1.222 -0.939 -0.988
C -0.750 0.344 -0.282
N -1.874 1.203 0.112
C 0.083 0.054 0.979
Si 0.320 1.619 2.040
C 1.746 1.307 3.223
C -1.160 2.021 3.112
C 0.785 3.062 0.949
C 1.459 -0.575 0.711
C 1.531 -1.756 -0.255
S 1.379 -1.267 -1.988
H -0.736 -4.354 -3.576
H -0.784 -2.849 -4.508
H 0.705 -3.314 -3.648
H -0.080 -0.577 -4.079
H -1.662 -0.638 -3.643
H -2.247 -0.799 -1.342
H -1.252 -1.775 -0.289
H -0.149 0.924 -0.985
H -2.413 1.454 -0.708
H -2.502 0.685 0.718
H -0.498 -0.659 1.583
H 2.694 1.166 2.704
H 1.860 2.162 3.892
H 1.572 0.427 3.847
H -0.887 2.774 3.854
H -1.504 1.139 3.657
H -1.988 2.406 2.521
H 1.644 2.822 0.319
H 1.055 3.927 1.557
H -0.046 3.343 0.302
H 2.146 0.189 0.333
H 1.868 -0.909 1.667
H 2.515 -2.220 -0.185
H 0.795 -2.531 -0.039

### CO[C@@]1(N)C[C@H](N)[C@@H]([Si](C)(C)C)CCS1, C10H24N2OSSi

Harmonic vibrations (cm^-1): 44, 54, 100, 110, 147, 154, 166, 169, 176, 188, 196, 207, 213, 217, 228, 240, 254, 278, 285, 330, 340, 354, 370, 383, 404, 430, 437, 502, 573, 622, 643, 673, 680, 693, 695, 699, 705, 764, 778, 812, 856, 860, 864, 876, 878, 894, 913, 938, 979, 996, 1023, 1034, 1108, 1127, 1137, 1146, 1181, 1194, 1206, 1215, 1241, 1256, 1284, 1288, 1290, 1297, 1319, 1324, 1340, 1382, 1389, 1404, 1435, 1459, 1461, 1462, 1464, 1467, 1471, 1473, 1478, 1488, 1496, 1503, 1526, 1648, 1665, 2960, 3004, 3021, 3024, 3024, 3025, 3040, 3041, 3058, 3063, 3093, 3101, 3105, 3107, 3109, 3109, 3112, 3119, 3122, 3147, 3470, 3477, 3562, 3570
Zero-point energy: 894 kJ/mol
Entropy at 298.15 K (vibrations below 60 cm^-1 counted as 60): 576.1 J/(mol K)
Rotational constants (GHz): 0.787, 0.314, 0.308

39
C10H24N2OSSi
C 0.969 4.175 -0.438
O 0.254 2.957 -0.348
C 0.604 2.133 0.738
N 0.648 2.872 1.977
C -0.523 1.105 0.791
C -0.283 -0.256 1.460
N 0.520 -0.099 2.680
C 0.177 -1.366 0.489
Si -1.106 -1.824 -0.837
C -0.845 -3.634 -1.239
C -2.832 -1.592 -0.156
C -0.944 -0.867 -2.440
C 1.594 -1.234 -0.096
C 1.933 0.101 -0.754
S 2.285 1.401 0.451
H 2.045 3.993 -0.480
H 0.732 4.829 0.401
H 0.649 4.645 -1.363
H 1.524 3.368 2.085
H 0.573 2.205 2.738
H -0.854 0.955 -0.235
H -1.333 1.622 1.308
H -1.267 -0.572 1.811
H 1.497 0.019 2.435
H 0.449 -0.935 3.244
H 0.192 -2.282 1.098
H -1.556 -3.969 -1.996
H 0.158 -3.818 -1.627
H -0.979 -4.259 -0.355
H -3.571 -1.964 -0.868
H -3.056 -0.542 0.035
H -2.970 -2.140 0.779
H -1.106 0.205 -2.322
H 0.036 -1.011 -2.897
H -1.690 -1.236 -3.146
H 2.341 -1.416 0.682
H 1.739 -2.028 -0.837
H 1.153 0.460 -1.423
H 2.844 -0.001 -1.345

### CO[C@@]1(N)CC[C@@H](/C=N\O)[C@@](Cl)(/C=N\O)[C@@H]1[C@@H](C)c1cccnc1, C16H23ClN4O3

Harmonic vibrations (cm^-1): 38, 43, 50, 56, 74, 88, 95, 100, 134, 157, 170, 178, 190, 205, 210, 215, 225, 240, 257, 276, 284, 300, 318, 351, 360, 374, 382, 395, 412, 418, 420, 441, 444, 480, 510, 523, 570, 585, 596, 627, 640, 662, 683, 728, 734, 768, 789, 801, 811, 842, 853, 861, 875, 908, 927, 938, 948, 960, 966, 978, 984, 1000, 1009, 1032, 1042, 1052, 1067, 1076, 1093, 1110, 1120, 1127, 1134, 1156, 1174, 1181, 1195, 1206, 1219, 1238, 1250, 1264, 1281, 1309, 1317, 1322, 1338, 1351, 1365, 1368, 1372, 1387, 1390, 1394, 1400, 1402, 1408, 1426, 1456, 1477, 1492, 1498, 1502, 1511, 1513, 1516, 1517, 1620, 1637, 1662, 1694, 1701, 3009, 3032, 3035, 3044, 3058, 3068, 3073, 3084, 3116, 3122, 3125, 3133, 3139, 3164, 3166, 3175, 3191, 3194, 3207, 3520, 3612, 3835, 3844
Zero-point energy: 1021 kJ/mol
Entropy at 298.15 K (vibrations below 60 cm^-1 counted as 60): 669.4 J/(mol K)
Rotational constants (GHz): 0.277, 0.192, 0.165

47
C16H23ClN4O3
C -1.470 -2.265 2.779
O -1.204 -1.575 1.578
C -0.595 -0.269 1.716
N -1.439 0.689 2.367
C 0.710 -0.404 2.495
C 1.603 0.815 2.347
C 1.946 1.082 0.880
C 2.793 -0.019 0.301
N 4.041 -0.185 0.511
O 4.549 0.797 1.377
C 0.661 1.295 0.046
Cl -0.011 2.891 0.577
C 0.979 1.399 -1.431
N 1.785 2.176 -2.046
O 2.437 3.075 -1.210
C -0.324 0.114 0.242
C -1.643 0.095 -0.608
C -2.302 1.436 -0.921
C -1.484 -0.766 -1.853
C -1.613 -0.289 -3.153
C -1.455 -1.168 -4.219
C -1.185 -2.501 -3.953
N -1.069 -2.991 -2.714
C -1.217 -2.132 -1.705
H -0.556 -2.608 3.266
H -2.045 -1.659 3.484
H -2.069 -3.131 2.509
H -1.610 0.445 3.332
H -2.327 0.792 1.896
H 1.224 -1.298 2.136
H 0.481 -0.567 3.551
H 2.530 0.672 2.899
H 1.100 1.693 2.751
H 2.529 1.997 0.819
H 2.379 -0.765 -0.367
H 5.482 0.575 1.406
H 0.492 0.703 -2.101
H 2.991 3.560 -1.827
H 0.253 -0.743 -0.118
H -2.346 -0.464 0.013
H -2.528 1.990 -0.014
H -1.680 2.082 -1.538
H -3.235 1.252 -1.455
H -1.828 0.753 -3.342
H -1.542 -0.823 -5.239
H -1.060 -3.211 -4.759
H -1.127 -2.546 -0.707